# Geometry and vibrations (computed, isolated molecules, Å, at the energy minimum)

## C#CC[C@H](O)[C@H](O)CCO, C7H12O3

22
C#CC[C@H](O)[C@H](O)CCO C7H12O3
C 0.2184 -3.4951 0.5322
C -0.3328 -2.4440 0.7434
C -0.9679 -1.1538 1.0000
C 0.0446 -0.0462 1.2944
O -0.6207 1.1768 1.5615
C 1.1092 0.1375 0.2097
O 1.9028 1.2622 0.5504
C 0.6183 0.2496 -1.2376
C -0.1643 1.4914 -1.6002
O -1.4816 1.4169 -1.0304
H 0.6950 -4.4256 0.3487
H -1.5773 -0.8660 0.1422
H -1.6342 -1.2360 1.8584
H 0.5778 -0.2895 2.2139
H -1.1405 1.3866 0.7702
H 1.7611 -0.7363 0.2518
H 1.3205 1.8560 1.0377
H 0.0471 -0.6389 -1.5136
H 1.5152 0.2552 -1.8595
H 0.3534 2.3800 -1.2344
H -0.2498 1.5595 -2.6852
H -1.9942 2.1599 -1.3537

Harmonic vibrations (cm^-1): 59, 81, 108, 142, 230, 243, 250, 277, 344, 348, 359, 425, 447, 471, 506, 562, 647, 653, 706, 742, 748, 879, 889, 968, 996, 1004, 1041, 1095, 1109, 1121, 1154, 1212, 1216, 1252, 1283, 1294, 1318, 1355, 1381, 1400, 1406, 1447, 1457, 1470, 1489, 1496, 1528, 2175, 3038, 3047, 3057, 3065, 3076, 3086, 3096, 3106, 3463, 3643, 3764, 3850
Zero-point energy: 491 kJ/mol
Entropy at 298.15 K (vibrations below 60 cm^-1 counted as 60): 426.3 J/(mol K)
Rotational constants (GHz): 1.714, 0.918, 0.885

## C#CC[C@H](O)[C@H](O)COc1ccccc1, C12H14O3

29
C#CC[C@H](O)[C@H](O)COc1ccccc1 C12H14O3
C 0.6800 5.1004 2.9910
C 0.0486 4.0924 2.7922
C -0.6622 2.8605 2.4587
C 0.0977 2.0861 1.3829
O 0.2861 2.8650 0.2165
C -0.6732 0.8524 0.9574
O -0.8628 0.0635 2.1166
C 0.0773 0.0747 -0.1000
O -0.6997 -1.0913 -0.3374
C -0.2185 -1.9998 -1.2337
C -0.9984 -3.1420 -1.4163
C -0.5915 -4.1192 -2.3091
C 0.5937 -3.9710 -3.0281
C 1.3616 -2.8322 -2.8410
C 0.9652 -1.8382 -1.9459
H 1.2210 5.9899 3.1985
H -1.6591 3.1020 2.0860
H -0.7740 2.2320 3.3406
H 1.0626 1.7694 1.7946
H 0.6559 3.7102 0.4903
H -1.6377 1.1661 0.5421
H -1.1691 -0.7971 1.8162
H 0.1805 0.6672 -1.0089
H 1.0670 -0.2043 0.2740
H -1.9164 -3.2403 -0.8545
H -1.2021 -5.0004 -2.4461
H 0.9088 -4.7341 -3.7243
H 2.2820 -2.7031 -3.3928
H 1.5769 -0.9588 -1.8194

Harmonic vibrations (cm^-1): 28, 43, 51, 71, 94, 129, 148, 203, 216, 241, 282, 338, 380, 384, 406, 418, 425, 451, 497, 515, 535, 589, 622, 638, 643, 661, 702, 765, 830, 835, 882, 899, 931, 961, 978, 997, 1014, 1026, 1046, 1072, 1085, 1106, 1118, 1126, 1171, 1174, 1195, 1212, 1252, 1271, 1283, 1298, 1311, 1329, 1358, 1359, 1384, 1395, 1429, 1473, 1492, 1494, 1512, 1536, 1638, 1653, 2172, 3005, 3016, 3027, 3056, 3102, 3119, 3184, 3191, 3203, 3212, 3222, 3462, 3794, 3812
Zero-point energy: 623 kJ/mol
Entropy at 298.15 K (vibrations below 60 cm^-1 counted as 60): 510.3 J/(mol K)
Rotational constants (GHz): 2.131, 0.213, 0.198

## C#CC[C@H](O)[C@@H](O)COc1ccccc1, C12H14O3

29
C#CC[C@H](O)[C@@H](O)COc1ccccc1 C12H14O3
C 4.6031 -0.3556 2.0604
C 3.9570 0.6480 1.8908
C 3.1487 1.8390 1.6460
C 2.1333 1.6316 0.5172
O 1.5045 2.8557 0.1970
C 1.0932 0.5841 0.8852
O 0.3172 1.1506 1.9324
C 0.2101 0.2423 -0.2926
O -0.7846 -0.6380 0.2105
C -1.7769 -1.0243 -0.6438
C -1.8451 -0.6437 -1.9797
C -2.9055 -1.0993 -2.7631
C -3.8836 -1.9239 -2.2294
C -3.8011 -2.3005 -0.8897
C -2.7556 -1.8552 -0.0982
H 5.1831 -1.2293 2.2242
H 3.7911 2.6735 1.3682
H 2.6136 2.1180 2.5546
H 2.6638 1.3082 -0.3795
H 0.8396 3.0006 0.8792
H 1.5967 -0.3218 1.2341
H -0.4661 0.6013 2.0274
H 0.7942 -0.2480 -1.0762
H -0.2496 1.1481 -0.6926
H -1.0943 -0.0047 -2.4176
H -2.9565 -0.7998 -3.8003
H -4.6992 -2.2725 -2.8454
H -4.5552 -2.9445 -0.4602
H -2.6759 -2.1396 0.9412

Harmonic vibrations (cm^-1): 28, 33, 65, 80, 88, 142, 146, 217, 234, 243, 280, 314, 341, 407, 413, 419, 461, 482, 502, 515, 552, 616, 622, 643, 657, 688, 703, 765, 810, 832, 884, 900, 937, 967, 978, 983, 998, 1014, 1042, 1056, 1090, 1098, 1110, 1138, 1151, 1171, 1195, 1212, 1226, 1268, 1276, 1294, 1326, 1336, 1359, 1362, 1392, 1407, 1435, 1466, 1482, 1492, 1513, 1536, 1639, 1653, 2174, 3024, 3042, 3059, 3072, 3089, 3111, 3186, 3192, 3204, 3212, 3221, 3463, 3780, 3816
Zero-point energy: 624 kJ/mol
Entropy at 298.15 K (vibrations below 60 cm^-1 counted as 60): 507.2 J/(mol K)
Rotational constants (GHz): 1.507, 0.236, 0.226

## C#CC[C@H](O)[C@H](O)CS, C6H10O2S

19
C#CC[C@H](O)[C@H](O)CS C6H10O2S
C 2.7222 -2.5811 -1.0255
C 2.2634 -1.6260 -0.4495
C 1.6200 -0.4775 0.1840
C 0.1302 -0.4511 -0.1547
O -0.0784 -0.4070 -1.5536
C -0.5396 0.7836 0.4217
O -0.3245 0.7446 1.8166
C -2.0220 0.8049 0.0843
S -2.8919 2.1732 0.8990
H 3.1571 -3.4216 -1.5069
H 1.7441 -0.5166 1.2647
H 2.0809 0.4439 -0.1766
H -0.3468 -1.3366 0.2803
H 0.4420 -1.1151 -1.9454
H -0.0616 1.6678 -0.0199
H -0.9080 1.4070 2.2043
H -2.1740 0.8480 -0.9897
H -2.4965 -0.0990 0.4677
H -2.3167 3.1585 0.1993

Harmonic vibrations (cm^-1): 55, 81, 102, 114, 174, 241, 260, 282, 337, 383, 388, 412, 453, 484, 543, 590, 645, 662, 740, 805, 877, 913, 958, 1027, 1068, 1085, 1118, 1157, 1197, 1233, 1262, 1275, 1303, 1314, 1379, 1389, 1396, 1463, 1473, 1488, 2172, 2698, 2987, 3014, 3055, 3072, 3119, 3152, 3461, 3754, 3796
Zero-point energy: 397 kJ/mol
Entropy at 298.15 K (vibrations below 60 cm^-1 counted as 60): 426.8 J/(mol K)
Rotational constants (GHz): 4.144, 0.574, 0.522